Calculated positions (Å), displacements from the relaxed shape (Å), forces (kJ/mol/Å, ±0.9) and work on the way back, half of force times distance (kJ/mol), distorted molecules. Atoms in the order of the SMILES, hydrogens last

## C/C=C\OCF

13
positions, displacements, forces, work
C -0.256 0.886 -1.874 -0.074 -0.010 0.033 687.9 -277.2 -45.0 24.8
C 0.333 -0.489 -1.356 0.108 -0.083 -0.058 -341.1 556.9 360.7 52.0
C 0.138 -0.594 -0.022 -0.021 0.104 -0.018 458.3 -1002.8 -595.2 51.6
O -0.255 0.099 0.864 0.088 -0.097 -0.051 -540.7 841.3 746.8 83.6
C -0.243 -0.166 2.253 -0.100 -0.006 0.026 817.6 -563.4 -640.1 47.5
F 1.148 -0.011 2.544 -0.025 -0.043 -0.044 -106.3 39.6 67.6 1.0
H -0.895 0.671 -2.592 0.099 -0.082 0.029 -335.5 -22.6 -288.7 19.9
H 0.675 1.287 -2.335 0.025 -0.057 0.115 -79.1 35.8 -31.6 3.8
H -0.434 1.527 -1.123 0.079 -0.071 0.024 -144.9 181.7 243.8 9.2
H 0.615 -1.249 -1.948 0.005 -0.065 -0.006 92.4 -231.8 -163.9 -8.3
H 0.388 -1.586 0.382 -0.090 0.062 -0.022 39.6 -35.1 -30.7 2.5
H -0.362 -1.186 2.522 0.003 0.030 0.125 -68.9 -110.8 -41.8 4.4
H -0.758 0.380 2.791 0.000 -0.112 -0.047 -479.4 588.4 418.0 42.8

Sum of the work: 334.9 kJ/mol. Energy above the relaxed shape: 308.8 kJ/mol

## OB(O)[C@@H](Br)Cc1ccc(C(F)(F)F)cc1

25
positions, displacements, forces, work
O 1.956 1.464 2.271 0.005 0.015 0.024 32.7 -34.7 -71.2 1.0
B 1.632 2.071 1.094 0.007 -0.025 -0.013 -81.2 89.0 124.4 2.2
O 0.791 3.177 1.183 -0.028 -0.015 0.022 149.8 -170.4 -408.7 5.3
C 2.122 1.655 -0.345 -0.002 -0.039 0.005 76.2 57.0 -6.8 1.2
Br 3.415 0.167 -0.238 0.039 -0.017 0.016 -18.8 7.1 1.0 0.4
C 1.000 1.361 -1.308 0.009 -0.031 0.028 -50.6 98.1 -121.2 3.4
C 0.046 0.298 -0.867 -0.028 0.012 0.024 167.7 -56.7 -125.0 4.2
C -0.983 0.538 0.009 0.006 -0.017 0.036 0.2 218.6 -21.0 2.2
C -1.821 -0.436 0.387 -0.005 0.030 -0.036 -166.5 -195.3 140.5 5.0
C -1.609 -1.770 0.010 -0.025 0.002 0.003 57.1 8.2 -23.5 0.7
C -2.543 -2.882 0.445 -0.047 -0.008 -0.005 311.2 110.9 122.8 8.1
F -3.045 -2.571 1.654 0.027 0.038 0.027 -55.7 -50.6 -38.5 2.2
F -3.459 -3.071 -0.431 0.030 0.009 -0.002 -189.7 -59.2 -80.7 3.0
F -1.831 -4.031 0.585 0.018 0.007 0.009 -63.7 19.1 2.9 0.5
C -0.527 -2.060 -0.808 0.010 -0.005 0.056 41.1 130.7 -123.6 3.6
C 0.286 -0.985 -1.341 0.001 0.042 -0.033 -199.6 -178.0 208.4 7.3
H 2.527 0.698 2.096 0.006 0.006 0.012 -17.5 26.0 21.3 -0.2
H 0.585 3.431 2.019 0.021 0.027 -0.042 -79.0 87.5 356.5 7.1
H 2.743 2.483 -0.749 0.011 -0.018 0.007 -37.6 -45.8 18.9 -0.3
H 0.438 2.317 -1.444 0.016 -0.001 -0.006 36.8 -45.7 22.1 -0.3
H 1.406 1.132 -2.319 -0.010 -0.024 -0.007 -19.0 -2.7 67.5 0.1
H -1.192 1.570 0.310 -0.021 -0.002 0.017 21.9 -37.7 1.1 0.2
H -2.637 -0.240 1.085 -0.003 0.010 -0.009 17.8 11.4 -31.5 -0.2
H -0.358 -3.059 -1.177 0.005 0.012 0.010 6.2 -14.6 17.4 0.0
H 1.080 -1.284 -1.976 -0.022 -0.036 0.004 60.2 27.9 -53.0 1.3

Sum of the work: 58.3 kJ/mol. Energy above the relaxed shape: 57.6 kJ/mol

## N#C/C=C/[C@@H]1C[C@@H]1Oc1ccccc1

25
positions, displacements, forces, work
N -3.362 -3.127 -1.130 -0.007 -0.133 -0.072 799.3 238.3 40.0 20.1
C -2.134 -2.805 -1.053 0.084 0.066 -0.182 -614.5 -294.7 -38.4 32.0
C -0.604 -2.730 -0.804 0.209 0.007 -0.150 -838.1 254.6 327.8 111.3
C -0.422 -2.034 0.294 -0.099 -0.088 -0.016 521.9 242.6 91.5 37.2
C 1.294 -1.701 0.530 0.187 0.076 -0.037 -1040.9 -442.7 71.9 115.5
C 1.518 -1.710 1.991 -0.062 -0.073 -0.017 265.4 105.8 -116.9 11.1
C 1.574 -0.523 1.044 -0.024 -0.069 -0.077 150.6 714.2 465.3 44.4
O 0.802 0.709 1.596 0.144 0.185 0.164 -192.6 -117.3 -441.3 60.9
C 0.042 1.378 0.412 -0.153 0.086 0.019 437.8 -256.8 53.6 44.0
C -0.876 2.413 0.699 -0.132 0.152 -0.041 607.3 -982.5 1067.8 136.6
C -1.223 3.053 -0.274 0.055 -0.028 -0.033 -863.2 1120.7 -663.9 28.5
C -0.871 3.177 -1.596 0.008 0.233 -0.027 545.3 -917.4 568.9 112.4
C 0.073 1.899 -1.843 0.015 -0.078 0.059 -175.3 524.1 -391.1 33.3
C 0.623 1.056 -0.984 0.021 -0.086 -0.057 -212.7 97.1 441.5 19.0
H -0.155 -3.180 -1.526 0.011 0.128 -0.220 374.1 -239.3 -363.0 -26.7
H -1.072 -1.395 0.947 -0.064 -0.005 0.009 26.9 -121.8 -94.4 1.0
H 1.668 -2.322 -0.129 -0.107 -0.036 -0.013 275.6 -213.7 -308.6 8.9
H 0.785 -1.568 2.706 -0.026 0.079 -0.060 -153.0 -32.9 88.4 2.0
H 2.482 -2.016 2.309 -0.033 0.084 0.031 52.4 -34.5 51.2 1.5
H 2.499 -0.136 0.769 -0.044 -0.061 0.016 158.8 67.4 -6.9 5.6
H -1.069 2.373 1.905 -0.030 0.021 0.130 -16.3 82.9 -324.3 20.0
H -2.110 3.783 0.154 -0.101 -0.045 0.122 178.1 -88.4 -161.1 16.8
H -1.190 3.617 -2.376 0.110 0.036 -0.044 -244.8 334.8 -468.5 -2.9
H 0.430 1.892 -2.886 0.059 0.034 0.044 -21.3 -31.4 36.0 0.4
H 1.348 0.334 -1.343 0.030 -0.050 -0.139 -20.8 -9.2 74.4 5.3

Sum of the work: 838.1 kJ/mol. Energy above the relaxed shape: 894.4 kJ/mol